# Isomers, computed (isolated molecules, 298.15 K, from a machine-learned potential, ±0.013 eV)

## C3H3F2N3O2

isomer,enthalpy above the lowest of these (eV)
COC(F)(F)c1nnon1,0.000
ON(c1conn1)C(F)F,0.675

## C13H23N5S

isomer,enthalpy above the lowest of these (eV)
CN[C@@]1(CC(C)(C)C)c2ncnnc2NCC[C@H]1S,0.000
CN[C@@]1(CC(C)(C)C)c2ncnnc2NCC[C@@H]1S,0.060

## C13H13NO

isomer,enthalpy above the lowest of these (eV)
C=CO[C@@H](C)/C=C/c1ccc(C#N)cc1,0.000
C=CO[C@@H](C)/C=C\c1ccc(C#N)cc1,0.063